**Calculated reaction energies (gas phase, 298.15 K, ±0.6 kcal/mol)**

reaction                                              type                                heat of reaction (kcal/mol)
O=C(O)CCCC(=O)OO + ClCl -> O=C(CCC(Cl)C(=O)O)OO + Cl  chlorination of a saturated carbon  -25.9
O=C(O)CCCCC1CC1 + ClCl -> O=C(O)CCC(Cl)CC1CC1 + Cl    chlorination of a saturated carbon  -32.9
O=C(O)CCCCCCO -> O=CCCCCCC(=O)O + [H][H]              loss of hydrogen from the alcohol   16.6
O=C(O)CCCCCl + C -> CCCCC(=O)O + CCl                  exchange of groups with methane     5.0